Computed reaction energies (gas phase, 298.15 K, ±0.03 eV):

reaction,ΔH (eV),ΔG (eV)
CC(C)CC(C)C=O + methylamine (CN) → CN=CC(C)CC(C)C + water (O),-0.227,-0.165
CC(C)CC(C)C=O + methane (C) → ethane (CC) + CCCC(C)C=O,0.182,0.134